Bond dissociation enthalpy by substituent (calculated, isolated molecules, 298.15 K, from a machine-learned potential, ±2 kJ/mol)

| substituent | molecule | product | bond dissociation enthalpy (kJ/mol) |
| --- | --- | --- | --- |
| carboxy | O=C(O)c1ccc(Br)cn1 | O=C(O)c1c[c]c(Br)cn1 + [H] | 477.4 |
| acetyl | CC(=O)c1ccc(Br)cn1 | CC(=O)c1c[c]c(Br)cn1 + [H] | 474.8 |
| cyano | N#Cc1ccc(Br)cn1 | N#Cc1c[c]c(Br)cn1 + [H] | 478.3 |
| amino | Nc1ccc(Br)cn1 | Nc1c[c]c(Br)cn1 + [H] | 474.8 |
| methylsulfonyl | CS(=O)(=O)c1ccc(Br)cn1 | CS(=O)(=O)c1c[c]c(Br)cn1 + [H] | 476.6 |
| hydroxy | Oc1ccc(Br)cn1 | Oc1c[c]c(Br)cn1 + [H] | 476.7 |
| tert-butyl | CC(C)(C)c1ccc(Br)cn1 | CC(C)(C)c1c[c]c(Br)cn1 + [H] | 473.1 |
| carbamoyl | NC(=O)c1ccc(Br)cn1 | NC(=O)c1c[c]c(Br)cn1 + [H] | 475.7 |
| methoxy | COc1ccc(Br)cn1 | COc1c[c]c(Br)cn1 + [H] | 475.9 |
| phenyl | Brc1ccc(-c2ccccc2)nc1 | Brc1[c]cc(-c2ccccc2)nc1 + [H] | 474.5 |
| ethyl | CCc1ccc(Br)cn1 | CCc1c[c]c(Br)cn1 + [H] | 473.8 |
| H | 3-bromopyridine, Brc1cccnc1 | Brc1[c]ccnc1 + [H] | 474.6 |
| acetamido | CC(=O)Nc1ccc(Br)cn1 | CC(=O)Nc1c[c]c(Br)cn1 + [H] | 475.9 |
| fluoro | Fc1ccc(Br)cn1 | Fc1c[c]c(Br)cn1 + [H] | 478.2 |
| methylthio | CSc1ccc(Br)cn1 | CSc1c[c]c(Br)cn1 + [H] | 474.9 |
| bromo | Brc1ccc(Br)nc1 | Brc1[c]cc(Br)nc1 + [H] | 476.2 |
| benzyl | Brc1ccc(Cc2ccccc2)nc1 | Brc1[c]cc(Cc2ccccc2)nc1 + [H] | 473.6 |
| dimethylamino | CN(C)c1ccc(Br)cn1 | CN(C)c1c[c]c(Br)cn1 + [H] | 473.3 |
| trifluoromethyl | FC(F)(F)c1ccc(Br)cn1 | FC(F)(F)c1c[c]c(Br)cn1 + [H] | 477.7 |
| chloro | Clc1ccc(Br)cn1 | Clc1c[c]c(Br)cn1 + [H] | 476.8 |

| substituent | molecule | product | bond dissociation enthalpy (kJ/mol) |
| --- | --- | --- | --- |
| acetamido | COC(=O)N1CCN(NC(C)=O)CC1 | COC(=O)N1C[CH]N(NC(C)=O)CC1 + [H] | 398.9 |
| benzyl | COC(=O)N1CCN(Cc2ccccc2)CC1 | COC(=O)N1C[CH]N(Cc2ccccc2)CC1 + [H] | 390.5 |
| cyano | COC(=O)N1CCN(C#N)CC1 | COC(=O)N1C[CH]N(C#N)CC1 + [H] | 401.3 |
| phenyl | COC(=O)N1CCN(c2ccccc2)CC1 | COC(=O)N1C[CH]N(c2ccccc2)CC1 + [H] | 384.7 |
| ethyl | CCN1CCN(C(=O)OC)CC1 | CCN1[CH]CN(C(=O)OC)CC1 + [H] | 389.7 |
| methoxycarbonyl | COC(=O)N1CCN(C(=O)OC)CC1 | COC(=O)N1[CH]CN(C(=O)OC)CC1 + [H] | 395.2 |
| H | COC(=O)N1CCNCC1 | COC(=O)N1C[CH]NCC1 + [H] | 389.4 |
| fluoro | COC(=O)N1CCN(F)CC1 | COC(=O)N1C[CH]N(F)CC1 + [H] | 407.6 |
| dimethylamino | COC(=O)N1CCN(N(C)C)CC1 | COC(=O)N1C[CH]N(N(C)C)CC1 + [H] | 390.2 |
| acetoxy | COC(=O)N1CCN(OC(C)=O)CC1 | COC(=O)N1C[CH]N(OC(C)=O)CC1 + [H] | 404.4 |
| nitro | COC(=O)N1CCN([N+](=O)[O-])CC1 | COC(=O)N1C[CH]N([N+](=O)[O-])CC1 + [H] | 395.3 |
| cyclopropyl | COC(=O)N1CCN(C2CC2)CC1 | COC(=O)N1C[CH]N(C2CC2)CC1 + [H] | 391.8 |
| aminomethyl | COC(=O)N1CCN(CN)CC1 | COC(=O)N1C[CH]N(CN)CC1 + [H] | 387.4 |
| carbamoyl | COC(=O)N1CCN(C(N)=O)CC1 | COC(=O)N1C[CH]N(C(N)=O)CC1 + [H] | 392.1 |
| hydroxy | COC(=O)N1CCN(O)CC1 | COC(=O)N1C[CH]N(O)CC1 + [H] | 404.6 |
| methyl | COC(=O)N1CCN(C)CC1 | COC(=O)N1C[CH]N(C)CC1 + [H] | 390.0 |
| isopropyl | COC(=O)N1CCN(C(C)C)CC1 | COC(=O)N1C[CH]N(C(C)C)CC1 + [H] | 385.2 |
| tert-butyl | COC(=O)N1CCN(C(C)(C)C)CC1 | COC(=O)N1C[CH]N(C(C)(C)C)CC1 + [H] | 387.3 |
| carboxy | COC(=O)N1CCN(C(=O)O)CC1 | COC(=O)N1C[CH]N(C(=O)O)CC1 + [H] | 396.5 |
| hydroxymethyl | COC(=O)N1CCN(CO)CC1 | COC(=O)N1C[CH]N(CO)CC1 + [H] | 392.9 |

| substituent | molecule | product | bond dissociation enthalpy (kJ/mol) |
| --- | --- | --- | --- |
| amino | CN(C)c1cccc2ccc(N)cc12 | CN(C)c1[c]ccc2ccc(N)cc12 + [H] | 468.9 |
| carboxy | CN(C)c1cccc2ccc(C(=O)O)cc12 | CN(C)c1[c]ccc2ccc(C(=O)O)cc12 + [H] | 470.6 |
| H | 1-dimethylaminonaphthalene, CN(C)c1cccc2ccccc12 | CN(C)c1[c]ccc2ccccc12 + [H] | 469.7 |
| aminomethyl | CN(C)c1cccc2ccc(CN)cc12 | CN(C)c1[c]ccc2ccc(CN)cc12 + [H] | 469.5 |
| tert-butyl | CN(C)c1cccc2ccc(C(C)(C)C)cc12 | CN(C)c1[c]ccc2ccc(C(C)(C)C)cc12 + [H] | 469.3 |
| acetoxy | CC(=O)Oc1ccc2cccc(N(C)C)c2c1 | CC(=O)Oc1ccc2cc[c]c(N(C)C)c2c1 + [H] | 470.1 |
| ethynyl | C#Cc1ccc2cccc(N(C)C)c2c1 | C#Cc1ccc2cc[c]c(N(C)C)c2c1 + [H] | 470.1 |
| isopropyl | CC(C)c1ccc2cccc(N(C)C)c2c1 | CC(C)c1ccc2cc[c]c(N(C)C)c2c1 + [H] | 469.3 |
| cyano | CN(C)c1cccc2ccc(C#N)cc12 | CN(C)c1[c]ccc2ccc(C#N)cc12 + [H] | 471.2 |
| dimethylamino | CN(C)c1ccc2cccc(N(C)C)c2c1 | CN(C)c1ccc2cc[c]c(N(C)C)c2c1 + [H] | 468.8 |
| methylsulfonyl | CN(C)c1cccc2ccc(S(C)(=O)=O)cc12 | CN(C)c1[c]ccc2ccc(S(C)(=O)=O)cc12 + [H] | 471.0 |
| methoxycarbonyl | COC(=O)c1ccc2cccc(N(C)C)c2c1 | COC(=O)c1ccc2cc[c]c(N(C)C)c2c1 + [H] | 470.3 |
| hydroxy | CN(C)c1cccc2ccc(O)cc12 | CN(C)c1[c]ccc2ccc(O)cc12 + [H] | 469.5 |
| fluoro | CN(C)c1cccc2ccc(F)cc12 | CN(C)c1[c]ccc2ccc(F)cc12 + [H] | 470.2 |
| methyl | Cc1ccc2cccc(N(C)C)c2c1 | Cc1ccc2cc[c]c(N(C)C)c2c1 + [H] | 469.4 |
| acetyl | CC(=O)c1ccc2cccc(N(C)C)c2c1 | CC(=O)c1ccc2cc[c]c(N(C)C)c2c1 + [H] | 470.4 |
| mercapto | CN(C)c1cccc2ccc(S)cc12 | CN(C)c1[c]ccc2ccc(S)cc12 + [H] | 469.8 |
| acetamido | CC(=O)Nc1ccc2cccc(N(C)C)c2c1 | CC(=O)Nc1ccc2cc[c]c(N(C)C)c2c1 + [H] | 469.5 |
| cyclopropyl | CN(C)c1cccc2ccc(C3CC3)cc12 | CN(C)c1[c]ccc2ccc(C3CC3)cc12 + [H] | 469.2 |
| chloro | CN(C)c1cccc2ccc(Cl)cc12 | CN(C)c1[c]ccc2ccc(Cl)cc12 + [H] | 470.2 |